**Reaction thermochemistry (calculated, gas phase, 298.15 K, ±2 kJ/mol)**

reaction	type	heat of reaction (kJ/mol)	ΔG (kJ/mol)
C=CC(C)(O)OC + BrBr -> COC(C)(O)C(Br)CBr	addition of bromine to the C=C bond	-117	-67
C=CC(C)(O)OC -> C=CC(=C)OC + O	loss of water	50	4
C=CC(C)(O)OC + ClCl -> C=CC(O)(CCl)OC + Cl	chlorination of a saturated carbon	-116	-114
C=CC(C)(O)OC + Br -> COC(C)(O)CCBr	addition of hydrogen bromide to the C=C bond	-77	-30